## Proton affinities (computed, isolated molecules, 298.15 K, machine-learned potential, ±0.5 kcal/mol)

### CC(=O)Nc1cccc(C(=O)OCCl)c1

| ion formed | atom | proton affinity (kcal/mol) |
| --- | --- | --- |
| CC(=[OH+])Nc1cccc(C(=O)OCCl)c1 | O | 211.4 |
| CC(=O)Nc1cccc(C(=[OH+])OCCl)c1 | O | 202.5 |

### COc1ccc(C2COC(=O)C2)cc1

| ion formed | atom | proton affinity (kcal/mol) |
| --- | --- | --- |
| COc1ccc(C2COC(=[OH+])C2)cc1 | O | 204.6 |
| COc1ccc(C2C[OH+]C(=O)C2)cc1 | O | 187.1 |
| C[OH+]c1ccc(C2COC(=O)C2)cc1 | O | 185.3 |

### C=CCC(=O)CC(O)C(C)=O

| ion formed | atom | proton affinity (kcal/mol) |
| --- | --- | --- |
| C=CCC(=[OH+])CC(O)C(C)=O | O | 208.2 |

### NCc1nc(F)co1

| ion formed | atom | proton affinity (kcal/mol) |
| --- | --- | --- |
| [NH3+]Cc1nc(F)co1 | N | 212.0 |
| NCc1[nH+]c(F)co1 | N | 211.8 |

### CON1CCC(Cl)CC1=O

| ion formed | atom | proton affinity (kcal/mol) |
| --- | --- | --- |
| CON1CCC(Cl)CC1=[OH+] | O | 214.3 |

### C=CC1=CC1C=O

| ion formed | atom | proton affinity (kcal/mol) |
| --- | --- | --- |
| C=CC1=CC1C=[OH+] | O | 201.4 |

### COCC(C)CS

| ion formed | atom | proton affinity (kcal/mol) |
| --- | --- | --- |
| C[OH+]CC(C)CS | O | 207.1 |